Tautomeric equilibria, calculated (isolated molecules, 298.15 K, ±1.4 to 3 kJ/mol):

tautomer A: tautomer B, ΔH (A to B) (kJ/mol), ΔG (A to B) (kJ/mol), B at equilibrium (%)
CC1CCCC1=O: CC1CCC=C1O, 50, 51, <1
CC1CCCC1=O: CC1=C(O)CCC1, 44, 43, <1
CCC1CCC(c2ccc(C#N)cc2)C1=O: CCC1CCC(c2ccc(C#N)cc2)=C1O, 26, 26, <1
CCC1CCC(c2ccc(C#N)cc2)C1=O: CCC1=C(O)C(c2ccc(C#N)cc2)CC1, 38, 35, <1
CCC1CCCC1=O: CCC1=C(O)CCC1, 46, 45, <1
CCC1CCCC1=O: CCC1CCC=C1O, 50, 51, <1
CN(C)C1CCC(C=O)C1=O: CN(C)C1=C(O)C(C=O)CC1, 27, 23, <1
CN(C)C1CCC(C=O)C1=O: CN(C)C1CCC(C=O)=C1O, -6, -3, 79
CN(C)C1CCC(C=O)C1=O: CN(C)C1=C(O)C(=CO)CC1, 37, 35, <1
CN(C)C1CCC(C=O)C1=O: CN(C)C1CCC(=CO)C1=O, -10, -8, 96
CN(C)C1CCC(N(C)C)C1=O: CN(C)C1=C(O)C(N(C)C)CC1, 16, 14, <1
CN(C)C1CCC(c2ccco2)C1=O: CN(C)C1CCC(c2ccco2)=C1O, 3, 3, 22
CN(C)C1CCC(c2ccco2)C1=O: CN(C)C1=C(O)C(c2ccco2)CC1, 24, 22, <1
COC(=O)C1CCC(C=O)C1=O: COC(O)=C1CCC(=CO)C1=O, 23, 27, <1
COC(=O)C1CCC(C=O)C1=O: COC(=O)C1CCC(=CO)C1=O, -11, -7, 95
COC(=O)C1CCC(C=O)C1=O: COC(O)=C1CCC(C=O)=C1O, 58, 60, <1
COC(=O)C1CCC(C=O)C1=O: COC(=O)C1CCC(C=O)=C1O, -3, 0, 52
COC(=O)C1CCCC1=O: COC(O)=C1CCCC1=O, 30, 34, <1
COC(=O)C1CCCC1=O: COC(=O)C1CCC=C1O, 37, 40, <1
COC(=O)C1CCCC1=O: COC(=O)C1=C(O)CCC1, -4, -1, 55
COC(=O)C1CCCC1=O: COC(O)=C1CCC=C1O, 133, 131, <1
COC1CCC(C2CCC2)C1=O: COC1CCC(C2CCC2)=C1O, 27, 25, <1
COC1CCC(C2CCC2)C1=O: COC1=C(O)C(C2CCC2)CC1, 36, 33, <1
COC1CCC(F)C1=O: COC1=C(O)C(F)CC1, 11, 9, 2
COC1CCC(F)C1=O: COC1CCC(F)=C1O, 28, 28, <1
COC1CCC(c2ccncc2)C1=O: COC1=C(O)C(=C2C=CNC=C2)CC1, 92, 86, <1
COC1CCC(c2ccncc2)C1=O: COC1CCC(=C2C=CNC=C2)C1=O, 37, 37, <1
COC1CCC(c2ccncc2)C1=O: COC1CCC(c2ccncc2)=C1O, 10, 10, 2
COC1CCC(c2ccncc2)C1=O: COC1=C(O)C(c2ccncc2)CC1, 34, 32, <1
COC1CCCC1=O: COC1=C(O)CCC1, 37, 36, <1
COC1CCCC1=O: COC1CCC=C1O, 35, 35, <1